# Calculated conformers (isolated molecules, atoms numbered as in the SMILES, hydrogens last, ±0.4 kJ/mol)

## NC[N@@]1C[C@H]1c1ccc([N+](=O)[O-])cc1

conformer  shape                                                                      relative energy (kJ/mol)
1          H15-N1-C2-N3 67°; N1-C2-N3-C4 -157°; C4-C5-C6-C7 170°; C8-C9-N10-O11 178°  0.00
2          H15-N1-C2-N3 53°; N1-C2-N3-C4 91°; C4-C5-C6-C7 153°; C8-C9-N10-O11 0°      2.49
3          H15-N1-C2-N3 180°; N1-C2-N3-C4 84°; C4-C5-C6-C7 156°; C8-C9-N10-O11 -179°  7.61
4          H15-N1-C2-N3 140°; N1-C2-N3-C4 -21°; C4-C5-C6-C7 144°; C8-C9-N10-O11 -3°   9.60

## CP(C)[C@@H](C=O)/C=C/[S@@](C)=O

conformer  shape                                                                     relative energy (kJ/mol)
1          C1-P2-C4-C5 -82°; P2-C4-C5-O6 104°; P2-C4-C7-C8 100°; C7-C8-S9-C10 -114°  0.00
2          C1-P2-C4-C5 46°; P2-C4-C5-O6 90°; P2-C4-C7-C8 -103°; C7-C8-S9-C10 -117°   1.51
3          C1-P2-C4-C5 -82°; P2-C4-C5-O6 101°; P2-C4-C7-C8 94°; C7-C8-S9-C10 119°    5.23
4          C1-P2-C4-C5 74°; P2-C4-C5-O6 -10°; P2-C4-C7-C8 -87°; C7-C8-S9-C10 -119°   7.52

## CP(C)[C@@H](C=O)/C=C/[S@](C)=O

conformer  shape                                                                    relative energy (kJ/mol)
1          C1-P2-C4-C5 -76°; P2-C4-C5-O6 106°; P2-C4-C7-C8 -93°; C7-C8-S9-C10 117°  0.00
2          C1-P2-C4-C5 -82°; P2-C4-C5-O6 103°; P2-C4-C7-C8 98°; C7-C8-S9-C10 121°   2.72
3          C1-P2-C4-C5 -48°; P2-C4-C5-O6 -90°; P2-C4-C7-C8 97°; C7-C8-S9-C10 117°   3.82
4          C1-P2-C4-C5 75°; P2-C4-C5-O6 -98°; P2-C4-C7-C8 115°; C7-C8-S9-C10 119°   4.18
5          C1-P2-C4-C5 -81°; P2-C4-C5-O6 23°; P2-C4-C7-C8 107°; C7-C8-S9-C10 119°   11.77

## CP(C)[C@@H](C=O)/C=C\[S@@](C)=O

conformer  shape                                                                      relative energy (kJ/mol)
1          C1-P2-C4-C5 -179°; P2-C4-C5-O6 108°; P2-C4-C7-C8 102°; C7-C8-S9-C10 -128°  0.00
2          C1-P2-C4-C5 -82°; P2-C4-C5-O6 106°; P2-C4-C7-C8 99°; C7-C8-S9-C10 127°     2.96
3          C1-P2-C4-C5 161°; P2-C4-C5-O6 103°; P2-C4-C7-C8 104°; C7-C8-S9-C10 131°    9.97

## Cc1cc(O)ccc1C(=O)O

conformer  shape                                                       relative energy (kJ/mol)
1          C3-C4-O5-H16 0°; C7-C8-C9-O10 -179°; C8-C9-O11-H19 -180°    0.00
2          C3-C4-O5-H16 180°; C7-C8-C9-O10 -180°; C8-C9-O11-H19 -180°  0.16
3          C3-C4-O5-H16 -180°; C7-C8-C9-O10 0°; C8-C9-O11-H19 180°     4.69
4          C3-C4-O5-H16 1°; C7-C8-C9-O10 145°; C8-C9-O11-H19 -9°       23.77
5          C3-C4-O5-H16 179°; C7-C8-C9-O10 32°; C8-C9-O11-H19 4°       28.62

19
Cc1cc(O)ccc1C(=O)O conformer 1, 0.00 kJ/mol
C 0.7496 -1.7522 -1.1780
C 0.3805 -0.4486 -0.5282
C 0.9449 0.7215 -1.0292
C 0.6519 1.9654 -0.4812
O 1.1971 3.1137 -0.9591
C -0.2244 2.0697 0.5926
C -0.7925 0.9170 1.1001
C -0.5057 -0.3420 0.5596
C -1.1416 -1.5404 1.1437
O -0.9745 -2.6826 0.7878
O -1.9757 -1.2455 2.1694
H -0.1298 -2.2627 -1.5636
H 1.2089 -2.4317 -0.4640
H 1.4442 -1.5714 -1.9959
H 1.6293 0.6579 -1.8671
H 1.7793 2.9046 -1.6931
H -0.4439 3.0407 1.0099
H -1.4739 0.9826 1.9338
H -2.3239 -2.0959 2.4626

19
Cc1cc(O)ccc1C(=O)O conformer 2, 0.16 kJ/mol
C 1.7629 -0.9044 1.2032
C 0.5866 -0.1705 0.6245
C -0.0106 0.8240 1.3900
C -1.1014 1.5459 0.9185
O -1.6167 2.4966 1.7403
C -1.6224 1.2859 -0.3435
C -1.0383 0.2979 -1.1174
C 0.0570 -0.4358 -0.6553
C 0.6389 -1.4813 -1.5217
O 1.5793 -2.1899 -1.2534
O -0.0003 -1.5939 -2.7115
H 2.6434 -0.7927 0.5748
H 1.9820 -0.5193 2.1967
H 1.5678 -1.9723 1.2684
H 0.3703 1.0527 2.3754
H -2.3570 2.9230 1.3027
H -2.4703 1.8469 -0.7145
H -1.4334 0.0867 -2.0986
H 0.4624 -2.2995 -3.1787

19
Cc1cc(O)ccc1C(=O)O conformer 3, 4.69 kJ/mol
C -1.3826 1.7274 -0.2162
C -0.6263 0.4313 -0.1058
C -1.3534 -0.7476 -0.2435
C -0.7463 -1.9946 -0.1562
O -1.5446 -3.0841 -0.3001
C 0.6217 -2.0932 0.0711
C 1.3566 -0.9309 0.2116
C 0.7605 0.3302 0.1294
C 1.6956 1.4658 0.3131
O 2.8794 1.3430 0.5193
O 1.1269 2.6880 0.2358
H -0.9890 2.3504 -1.0152
H -2.4309 1.5204 -0.4176
H -1.3110 2.3067 0.7013
H -2.4190 -0.7081 -0.4204
H -1.0117 -3.8777 -0.2142
H 1.1010 -3.0612 0.1374
H 2.4203 -0.9749 0.3929
H 1.8527 3.3093 0.3773

19
Cc1cc(O)ccc1C(=O)O conformer 4, 23.77 kJ/mol
C -1.1392 -1.5860 -1.1620
C -0.4095 -0.6557 -0.2350
C -0.4392 -0.9069 1.1339
C 0.2346 -0.0930 2.0392
O 0.2247 -0.3326 3.3762
C 0.9531 1.0079 1.5904
C 0.9702 1.2801 0.2331
C 0.3000 0.4688 -0.6873
C 0.3802 0.7735 -2.1432
O 0.3951 -0.0541 -3.0118
O 0.4474 2.0879 -2.4708
H -0.4355 -2.1932 -1.7276
H -1.7948 -2.2406 -0.5916
H -1.7333 -1.0401 -1.8914
H -0.9980 -1.7603 1.5003
H -0.2939 -1.1209 3.5515
H 1.4875 1.6231 2.2983
H 1.5551 2.1212 -0.1170
H 0.2957 2.6209 -1.6854

## Oc1cccc(NCS)c1

conformer  shape                                                                      relative energy (kJ/mol)
1          H11-O1-C2-C3 -1°; C5-C6-N7-C8 25°; C6-N7-C8-S9 67°; N7-C8-S9-H18 -62°      0.00
2          H11-O1-C2-C3 -178°; C5-C6-N7-C8 -156°; C6-N7-C8-S9 67°; N7-C8-S9-H18 -60°  1.58
3          H11-O1-C2-C3 -1°; C5-C6-N7-C8 20°; C6-N7-C8-S9 64°; N7-C8-S9-H18 76°       4.89
4          H11-O1-C2-C3 0°; C5-C6-N7-C8 -164°; C6-N7-C8-S9 173°; N7-C8-S9-H18 66°     6.67
5          H11-O1-C2-C3 0°; C5-C6-N7-C8 19°; C6-N7-C8-S9 172°; N7-C8-S9-H18 66°       7.45

19
Oc1cccc(NCS)c1 conformer 1, 0.00 kJ/mol
O 3.0232 0.5840 -1.5690
C 1.9757 0.5562 -0.6965
C 1.8332 1.4932 0.3237
C 0.7337 1.3961 1.1646
C -0.2142 0.3926 1.0063
C -0.0584 -0.5476 -0.0176
N -0.9491 -1.6083 -0.1928
C -2.2976 -1.4985 0.2761
S -3.3578 -0.2744 -0.5889
C 1.0431 -0.4535 -0.8698
H 3.5838 1.3322 -1.3546
H 2.5647 2.2798 0.4530
H 0.6092 2.1169 1.9603
H -1.0542 0.3448 1.6825
H -0.8882 -2.0089 -1.1153
H -2.8024 -2.4489 0.1256
H -2.3062 -1.2831 1.3396
H -2.6243 0.7948 -0.2574
H 1.1857 -1.1673 -1.6699

19
Oc1cccc(NCS)c1 conformer 2, 1.58 kJ/mol
O 2.0387 1.2076 -1.9809
C 0.9744 1.1524 -1.1298
C 0.4476 2.3589 -0.6904
C -0.6357 2.3300 0.1786
C -1.1859 1.1311 0.6054
C -0.6529 -0.0807 0.1584
N -1.2525 -1.2769 0.5604
C -0.4941 -2.4911 0.5793
S 0.8702 -2.5747 1.8059
C 0.4388 -0.0630 -0.7130
H 2.2890 0.3155 -2.2294
H 0.8857 3.2856 -1.0276
H -1.0567 3.2604 0.5327
H -2.0306 1.1251 1.2807
H -1.8113 -1.1560 1.3900
H -1.1515 -3.3136 0.8478
H -0.0953 -2.6984 -0.4089
H 1.5490 -1.5283 1.3208
H 0.8731 -0.9839 -1.0799

19
Oc1cccc(NCS)c1 conformer 3, 4.89 kJ/mol
O -1.6893 3.0672 -0.0723
C -0.8401 2.0348 -0.3467
C 0.2872 2.1932 -1.1478
C 1.1023 1.0923 -1.3710
C 0.8138 -0.1486 -0.8176
C -0.3262 -0.2986 -0.0234
N -0.7024 -1.5307 0.5120
C 0.2363 -2.5991 0.6469
S 1.6520 -2.3277 1.7889
C -1.1476 0.8055 0.2118
H -1.3597 3.8588 -0.5020
H 0.5223 3.1564 -1.5808
H 1.9859 1.2025 -1.9837
H 1.4791 -0.9776 -1.0005
H -1.3334 -1.4446 1.2914
H -0.2917 -3.4906 0.9689
H 0.6955 -2.8177 -0.3134
H 0.9514 -2.4906 2.9159
H -2.0354 0.7150 0.8234

19
Oc1cccc(NCS)c1 conformer 4, 6.67 kJ/mol
O -0.6395 -1.6461 -2.6525
C -0.6669 -1.3802 -1.3143
C -1.3399 -2.1878 -0.4096
C -1.3167 -1.8380 0.9391
C -0.6369 -0.7166 1.3761
C 0.0434 0.0931 0.4544
N 0.7635 1.1892 0.9243
C 1.1776 2.2180 0.0000
S 1.9097 3.6155 0.8701
C 0.0185 -0.2425 -0.8978
H -1.1448 -2.4445 -2.8178
H -1.8712 -3.0679 -0.7465
H -1.8389 -2.4555 1.6563
H -0.6144 -0.4630 2.4271
H 0.4143 1.5641 1.7919
H 1.8988 1.8142 -0.7064
H 0.3452 2.6424 -0.5724
H 2.9794 2.9532 1.3247
H 0.5189 0.3523 -1.6466